Geometry, calculated (gas phase, Å, at the energy minimum)

26
C9H12FNOS2
H -1.133 0.348 2.392
S 2.220 -2.642 -2.318
C -0.151 -0.267 -0.278
H -3.355 -0.513 -1.670
H 4.166 -1.705 -1.142
C -2.657 -0.398 -0.844
C 0.106 1.203 0.066
C 0.774 -1.916 -1.775
H -0.272 1.404 3.507
O 1.488 0.440 1.943
H -2.829 0.572 -0.379
H 0.970 2.407 1.599
H -0.792 1.798 -0.110
C 3.093 -1.633 -1.216
H -1.351 2.104 2.290
C 1.047 -0.981 -0.823
C 0.537 1.404 1.522
H -0.491 -0.799 0.616
S -0.911 -2.063 -2.196
C -0.630 1.311 2.484
C -1.239 -0.457 -1.352
H 0.871 1.589 -0.608
N 2.365 -0.814 -0.508
H 2.097 0.246 1.218
F -1.090 0.545 -2.305
H -2.833 -1.182 -0.112
SMILES: C[C@@H](O)C[C@@H]1c2ncsc2S[C@]1(C)F

26
C9H12FNOS2
H 0.299 -0.519 -4.094
C -0.156 1.323 0.973
C -0.012 -0.932 1.810
H -0.402 1.775 -1.597
O -0.428 1.171 -2.354
C 0.868 -2.146 1.971
C 0.291 -0.052 0.576
H -0.074 -1.710 -0.712
S -0.713 3.137 2.642
C 0.220 -0.036 -2.007
C -0.708 3.439 0.940
H 1.383 -0.035 0.472
H 0.573 -2.703 2.858
H 0.750 -2.793 1.103
H 1.300 0.135 -1.901
C -0.267 1.523 2.317
N -0.403 2.415 0.192
H 0.544 -1.913 -3.029
F -1.325 -1.374 1.712
H -1.075 -1.222 -3.239
H 1.910 -1.852 2.063
C -0.013 -0.987 -3.164
H -1.393 -0.552 -0.690
H -0.951 4.416 0.554
S 0.089 0.136 3.307
C -0.307 -0.643 -0.703
SMILES: C[C@@H](O)C[C@H]1c2ncsc2S[C@@]1(C)F

26
C9H12FNOS2
H 0.268 1.417 0.289
C 2.639 0.322 -0.585
H 3.666 0.067 -0.833
H -0.748 1.176 3.460
C 0.381 -0.744 0.078
C -0.280 -0.906 -1.257
C -1.362 1.554 2.644
O -2.257 1.124 0.522
H -2.652 -0.756 -3.432
C -1.328 0.613 1.457
C 1.883 -0.934 -0.223
S -0.446 -1.831 -3.605
F 2.496 -1.502 0.873
H -2.227 0.580 -0.279
H -0.991 2.536 2.348
H 2.173 0.797 -1.447
C 0.090 0.520 0.885
H -1.639 -0.387 1.788
H -2.386 1.667 2.994
N -1.524 -0.522 -1.669
H 2.633 1.015 0.254
C 0.442 -1.629 -2.162
H 0.105 -1.610 0.693
H 0.794 0.531 1.722
C -1.741 -0.941 -2.886
S 2.011 -2.156 -1.628
SMILES: C[C@@H](O)C[C@H]1c2ncsc2S[C@]1(C)F

44
C13H20BrN3O6S
C -0.738 0.449 1.184
H 0.544 -1.550 2.111
O -0.255 0.671 2.395
H -0.289 3.813 -1.908
C -0.205 -3.530 1.906
H -1.763 -2.341 2.812
O -1.871 0.079 1.015
H 2.134 4.567 -1.329
C 0.326 -1.973 -0.018
H -1.715 -1.403 -2.468
H -2.219 -4.016 2.490
Br 2.874 -0.697 -0.200
H 1.703 -2.690 1.456
H -0.754 -1.875 -0.145
C 0.288 -1.631 -2.863
O -0.058 -4.583 0.955
C 1.227 1.803 0.231
N -1.029 -1.899 -3.009
C 0.117 4.381 -1.065
H 0.203 -3.854 2.869
H 0.605 1.142 2.302
H 1.474 0.077 -2.512
C 0.660 -2.379 1.414
H 1.450 2.224 -1.883
C -1.665 -3.161 2.101
H -2.682 2.222 1.284
C -0.745 4.154 0.138
H 0.659 -2.767 -0.687
N -1.537 3.155 0.149
C 1.797 2.616 -0.925
C 0.226 0.651 -0.008
H -0.656 4.806 1.002
O 1.176 -2.290 -3.369
H -0.596 -5.323 1.241
H 0.089 5.441 -1.319
H -2.126 -2.854 1.164
H 2.876 2.478 -0.854
O -2.246 3.080 1.345
S -0.683 0.767 -1.587
H -1.284 -2.748 -3.480
C 0.638 -0.417 -2.020
O 1.609 2.047 1.358
C 0.940 -0.672 -0.523
N 1.502 4.031 -0.753
SMILES: C[C@@H](O)CC[C@@]1(Br)[C@@H](C(N)=O)S[C@]1(C(=O)O)C(=O)CNC/C=N/O

44
C14H20N3O6P
H 0.590 -2.844 -1.347
H -1.737 -0.733 3.124
H 0.130 3.456 -1.529
H -1.416 0.040 -3.517
N -0.164 4.219 4.038
C -0.677 0.961 2.414
N 0.066 3.739 -0.566
H 1.254 -3.672 -2.760
C 1.097 -2.750 -5.650
H -1.131 -0.415 0.840
O 1.866 -1.959 -6.423
H 2.576 -2.519 -6.761
O -1.076 -0.235 -1.487
P 0.530 -1.428 -3.303
H -0.055 -1.542 4.710
O 1.319 -3.923 -5.493
O 1.364 -0.116 4.254
H 0.498 4.586 -0.249
H -0.880 -2.646 -4.912
H -0.257 -1.104 -5.577
H 1.062 -1.222 1.893
C -0.013 -1.990 -4.993
C 0.263 -0.912 3.869
O -0.423 1.741 -2.330
C 0.740 -1.814 2.749
C -0.815 0.590 1.078
C -0.170 2.789 0.368
C -0.115 2.876 4.010
H -1.886 -1.530 -2.804
N -0.057 3.166 1.644
H 1.017 0.646 4.738
H -0.137 4.713 3.164
H -0.502 -3.540 -2.569
C 0.448 -3.028 -2.412
C -0.284 2.286 2.626
H -1.334 0.429 4.381
H 0.040 4.679 4.906
H 1.592 -2.397 3.093
C -0.957 -0.057 3.486
H -0.048 -2.499 2.436
C -0.668 1.042 -1.370
C -0.558 1.467 0.036
C -1.127 -0.749 -2.826
O 0.032 2.198 5.020
SMILES: C[C@@H](O)Cc1cc(C(=O)OC[P@@](C)CC(=O)O)c(N)nc1C(N)=O

44
C14H20N3O6P
H 5.625 -0.778 0.202
H -2.548 2.689 0.292
H -4.843 2.496 -0.520
C 4.644 -0.804 -0.281
C -0.411 -1.485 0.910
H -2.933 0.681 -2.050
C 1.087 -0.481 -0.833
C -2.198 0.637 0.688
O -4.601 0.067 2.337
O 3.708 -2.808 0.636
H -4.386 1.439 -2.693
C 2.795 0.794 -1.818
H -5.083 0.325 0.560
H -0.807 1.433 -0.738
H -2.574 -2.040 3.460
C -0.136 -0.445 -0.003
C 5.482 1.285 -1.872
O 1.648 -1.499 -1.172
H 1.066 -2.767 0.362
C 3.739 -1.606 0.619
C -1.027 0.610 -0.072
H -3.651 1.997 1.474
H 6.461 1.253 -1.397
H -4.167 -1.650 4.074
O 1.518 0.742 -1.156
H 5.345 2.284 -2.285
H 2.345 -1.453 1.851
C -4.187 1.619 -0.572
H 4.756 -1.371 -1.205
N -1.500 -1.458 1.668
C -2.377 -0.449 1.549
O 2.966 -0.845 1.414
P 4.190 0.965 -0.601
N 0.481 -2.508 1.144
H 2.912 -0.069 -2.471
H 0.075 -3.280 1.646
C -3.589 1.547 -1.961
C -3.136 1.802 0.537
O -4.945 0.441 -0.391
H 5.462 0.557 -2.683
N -3.385 -1.448 3.480
C -3.567 -0.576 2.473
H -3.024 2.450 -2.192
H 2.771 1.706 -2.411
SMILES: C[C@@H](O)Cc1cc(C(=O)OC[P@](C)CC(=O)O)c(N)nc1C(N)=O